Conformers, calculated (gas phase, atoms numbered as in the SMILES, hydrogens last, from a machine-learned potential, ±0.1 kcal/mol):

CO/C=C(/O)CC(F)(F)F:

conformer: shape, energy above the lowest (kcal/mol)
1: C1-O2-C3-C4 146°; C3-C4-O5-H15 142°; C3-C4-C6-C7 -113°; C4-C6-C7-F8 63°, 0.00
2: C1-O2-C3-C4 126°; C3-C4-O5-H15 4°; C3-C4-C6-C7 -96°; C4-C6-C7-F8 180°, 0.58
3: C1-O2-C3-C4 128°; C3-C4-O5-H15 -5°; C3-C4-C6-C7 -11°; C4-C6-C7-F8 -53°, 4.25
4: C1-O2-C3-C4 -24°; C3-C4-O5-H15 5°; C3-C4-C6-C7 -87°; C4-C6-C7-F8 -56°, 5.41
5: C1-O2-C3-C4 -137°; C3-C4-O5-H15 127°; C3-C4-C6-C7 3°; C4-C6-C7-F8 59°, 6.05

CO/C=C(\O)CC(F)(F)F:

1: C1-O2-C3-C4 -147°; C3-C4-O5-H15 2°; C3-C4-C6-C7 -107°; C4-C6-C7-F8 179°, 0.00
2: C1-O2-C3-C4 -146°; C3-C4-O5-H15 0°; C3-C4-C6-C7 -5°; C4-C6-C7-F8 -179°, 0.70
3: C1-O2-C3-C4 -173°; C3-C4-O5-H15 0°; C3-C4-C6-C7 -2°; C4-C6-C7-F8 -179°, 0.92
4: C1-O2-C3-C4 -158°; C3-C4-O5-H15 155°; C3-C4-C6-C7 -116°; C4-C6-C7-F8 62°, 4.00
5: C1-O2-C3-C4 -162°; C3-C4-O5-H15 -153°; C3-C4-C6-C7 115°; C4-C6-C7-F8 178°, 4.06

Cn1cc(CC(=O)N[C@H]2CC[C@H]3NCCCN[C@H]3C2)nc1C#N:

1: C3-C4-C5-C6 -110°; C4-C5-C6-O7 136°; C5-C6-N8-C9 177°; C6-N8-C9-C10 162°; N8 on C9 equatorial; N13 on C12 axial; N17 on C18 equatorial; hydrogen bond N8-H···N20 2.16 Å, 0.00
2: C3-C4-C5-C6 -35°; C4-C5-C6-O7 47°; C5-C6-N8-C9 -175°; C6-N8-C9-C10 80°; N8 on C9 equatorial; N13 on C12 axial; N17 on C18 equatorial, 1.39
3: C3-C4-C5-C6 -31°; C4-C5-C6-O7 42°; C5-C6-N8-C9 -179°; C6-N8-C9-C10 147°; N8 on C9 equatorial; N13 on C12 axial; N17 on C18 equatorial, 1.50
4: C3-C4-C5-C6 35°; C4-C5-C6-O7 -47°; C5-C6-N8-C9 177°; C6-N8-C9-C10 157°; N8 on C9 equatorial; N13 on C12 axial; N17 on C18 equatorial, 1.99
5: C3-C4-C5-C6 31°; C4-C5-C6-O7 -46°; C5-C6-N8-C9 174°; C6-N8-C9-C10 151°, 3.05